**Interaction energies of C[C@@](N)(O)CO and c1ccsc1, O···S (computed, gas phase, molecules kept rigid in the shapes that they have in contact, zero with the same shapes far apart, from a machine-learned potential, ±0.1 kcal/mol)**

| distance (Å) | energy (kcal/mol) |
| --- | --- |
| 2.91 | -2.8 |
| 3.11 | -4.1 |
| 3.31 | -4.4 |
| 3.51 | -4.2 |
| 3.71 | -3.8 |
| 4.01 | -3.0 |
| 4.31 | -2.3 |
| 4.81 | -1.4 |
| 5.31 | -0.9 |
| 6.31 | -0.3 |
| 7.31 | -0.2 |
| 9.31 | -0.1 |